**Bond lengths and angles of COc1ccc(-c2ccc([N+](=O)[O-])cc2)cc1, computed (gas phase, atoms numbered as in the SMILES, hydrogens last)**

bond: length (Å)
- C1-O2: 1.415
- O2-C3: 1.356
- C3:C4: 1.392
- C4:C5: 1.393
- C5:C6: 1.392
- C6-C7: 1.476
- C7:C8: 1.400
- C8:C9: 1.386
- C9:C10: 1.386
- C10-N11: 1.466
- N11=O12: 1.223
- N11-O13: 1.223
- C10:C14: 1.386
- C14:C15: 1.387
- C6:C16: 1.401
- C16:C17: 1.382
- C17:C3: 1.397
- C15:C7: 1.399

angle: value (degrees)
- C1-O2-C3: 117.0
- O2-C3-C4: 124.5
- O2-C3-C17: 115.8
- C4-C3-C17: 119.7
- C3-C4-C5: 119.5
- C4-C5-C6: 121.6
- C5-C6-C7: 121.0
- C5-C6-C16: 118.0
- C7-C6-C16: 121.0
- C6-C7-C8: 120.6
- C6-C7-C15: 120.9
- C8-C7-C15: 118.6
- C7-C8-C9: 121.1
- C8-C9-C10: 118.6